Calculated heats of reaction (isolated molecules, 298.15 K, machine-learned potential, ±2 kJ/mol):

reaction: type; reaction enthalpy (kJ/mol)
CCC(C)CC(O)C#N → CCC(C)CC=O + hydrogen cyanide, C#N: reverse of the addition of hydrogen cyanide to the carbonyl group; 53.7
CCC(C)CC(O)OC → CCC(C)CC=O + methanol, CO: reverse of the addition of methanol to the carbonyl group; 46.5
CCC(CC=NO)C(N)=O + water, O → CCC(CC=O)C(N)=O + hydroxylamine, NO: reverse of the oxime formation; 47.0
propane, CCC + NC(=O)CCC=O → CCC(CC=O)C(N)=O + methane, C: reverse of the exchange of groups with methane; -19.7